## Conformers (calculated, gas phase, atoms numbered as in the SMILES, hydrogens last, machine-learned potential, ±0.004 eV)

### C[C@@H]1CCCC[C@@H](C=O)C1

conformer: shape; energy above the lowest (eV)
1: C6-C7-C8-O9 128°; 0.000
2: C6-C7-C8-O9 127°; 0.010
3: C6-C7-C8-O9 -117°; 0.043
4: C6-C7-C8-O9 127°; 0.069
5: C6-C7-C8-O9 122°; 0.117

### C[C@@H]1CCCC[C@@H](Cc2ccccc2)[C@@H](CNc2ncc[nH]2)[C@@H]1O

conformer: shape | energy above the lowest (eV)
1: C6-C7-C8-C9 -165°; C7-C8-C9-C10 64°; C7-C15-C16-N17 -169°; C15-C16-N17-C18 65°; C16-N17-C18-N19 90°; hydrogen bond N22-H···O24 2.13 Å | 0.000
2: C6-C7-C8-C9 -62°; C7-C8-C9-C10 106°; C7-C15-C16-N17 65°; C15-C16-N17-C18 103°; C16-N17-C18-N19 -17°; hydrogen bond O24-H···N19 1.93 Å | 0.060
3: C6-C7-C8-C9 -56°; C7-C8-C9-C10 117°; C7-C15-C16-N17 -52°; C15-C16-N17-C18 -51°; C16-N17-C18-N19 128° | 0.166
4: C6-C7-C8-C9 -163°; C7-C8-C9-C10 -106°; C7-C15-C16-N17 -172°; C15-C16-N17-C18 70°; C16-N17-C18-N19 18° | 0.172
5: C6-C7-C8-C9 -53°; C7-C8-C9-C10 -72°; C7-C15-C16-N17 -163°; C15-C16-N17-C18 166°; C16-N17-C18-N19 -13°; hydrogen bond N17-H···O24 2.15 Å | 0.202

### C[C@@H]1CCCC[C@@H](Cc2ccccc2)[C@H](CNc2ncc[nH]2)[C@H]1O

1: C6-C7-C8-C9 58°; C7-C8-C9-C10 88°; C7-C15-C16-N17 107°; C15-C16-N17-C18 72°; C16-N17-C18-N19 -4°; hydrogen bond O24-H···N19 1.93 Å | 0.000
2: C6-C7-C8-C9 67°; C7-C8-C9-C10 -87°; C7-C15-C16-N17 -48°; C15-C16-N17-C18 -99°; C16-N17-C18-N19 16°; hydrogen bond O24-H···N19 1.83 Å | 0.008
3: C6-C7-C8-C9 -149°; C7-C8-C9-C10 54°; C7-C15-C16-N17 109°; C15-C16-N17-C18 79°; C16-N17-C18-N19 -10°; hydrogen bond O24-H···N19 1.91 Å | 0.079
4: C6-C7-C8-C9 -82°; C7-C8-C9-C10 4°; C7-C15-C16-N17 -82°; C15-C16-N17-C18 63°; C16-N17-C18-N19 -116°; hydrogen bond N17-H···O24 2.19 Å | 0.122

### C[C@@H]1CCCC[C@H](Cc2ccccc2)[C@@H](CNc2ncc[nH]2)[C@@H]1O

1: C6-C7-C8-C9 141°; C7-C8-C9-C10 131°; C7-C15-C16-N17 63°; C15-C16-N17-C18 119°; C16-N17-C18-N19 147°; hydrogen bond N22-H···O24 1.95 Å | 0.000
2: C6-C7-C8-C9 65°; C7-C8-C9-C10 -108°; C7-C15-C16-N17 -167°; C15-C16-N17-C18 91°; C16-N17-C18-N19 144° | 0.073
3: C6-C7-C8-C9 65°; C7-C8-C9-C10 -106°; C7-C15-C16-N17 -164°; C15-C16-N17-C18 175°; C16-N17-C18-N19 -14°; hydrogen bond N17-H···O24 2.04 Å | 0.091
4: C6-C7-C8-C9 64°; C7-C8-C9-C10 70°; C7-C15-C16-N17 77°; C15-C16-N17-C18 -128°; C16-N17-C18-N19 20° | 0.101
5: C6-C7-C8-C9 60°; C7-C8-C9-C10 70°; C7-C15-C16-N17 62°; C15-C16-N17-C18 -175°; C16-N17-C18-N19 -131° | 0.227

### C[C@@H]1CCCC[C@H](Cc2ccccc2)C1

1: C6-C7-C8-C9 169°; C7-C8-C9-C10 -70° | 0.000
2: C6-C7-C8-C9 167°; C7-C8-C9-C10 -70° | 0.011
3: C6-C7-C8-C9 65°; C7-C8-C9-C10 70° | 0.014
4: C6-C7-C8-C9 57°; C7-C8-C9-C10 -108° | 0.016

### C[C@@H]1CCCC[C@H](Cc2nnco2)N1

1: C6-C7-C8-C9 -69°; C7-C8-C9-N10 -9° | 0.000
2: C6-C7-C8-C9 -175°; C7-C8-C9-N10 128° | 0.000
3: C6-C7-C8-C9 174°; C7-C8-C9-N10 -62° | 0.003
4: C6-C7-C8-C9 63°; C7-C8-C9-N10 -116° | 0.007
5: C6-C7-C8-C9 -67°; C7-C8-C9-N10 1° | 0.007